**Electron affinities of radicals (calculated, isolated molecules, 298.15 K, ±0.03 eV)**

| radical | anion | electron affinity (eV) |
| --- | --- | --- |
| [NH]C(=O)c1cccc(S(=O)(=O)NCO)c1 | [NH-]C(=O)c1cccc(S(=O)(=O)NCO)c1 | 3.499 |
| NC(=O)c1cccc(S(=O)(=O)[N]CO)c1 | NC(=O)c1cccc(S(=O)(=O)[N-]CO)c1 | 3.723 |
| [O]CCC1C=CCCC1c1ccco1 | [O-]CCC1C=CCCC1c1ccco1 | 2.124 |
| COP(=O)(OC)OC1CCCC([O])C1 | COP(=O)(OC)OC1CCCC([O-])C1 | 2.411 |